**Computed bond strengths of C=Cc1ccc2ccc(C(F)(F)F)nc2c1 (gas phase, 298.15 K, ±0.6 kcal/mol)**

bond	radicals formed	bond dissociation enthalpy (kcal/mol)
C-F	C=Cc1ccc2ccc([C](F)F)nc2c1 + [F] (fluorine atom)	117.6
C-C	[CH]=C (vinyl radical) + FC(F)(F)c1ccc2cc[c]cc2n1	116.6
C-H	C=Cc1[c]c2nc(C(F)(F)F)ccc2cc1 + [H] (hydrogen atom)	115.6
C-H	C=Cc1ccc2c[c]c(C(F)(F)F)nc2c1 + [H] (hydrogen atom)	114.4
C-H	C=Cc1c[c]c2ccc(C(F)(F)F)nc2c1 + [H] (hydrogen atom)	113.1
C-H	C=Cc1ccc2[c]cc(C(F)(F)F)nc2c1 + [H] (hydrogen atom)	113.1
C-H	C=Cc1[c]cc2ccc(C(F)(F)F)nc2c1 + [H] (hydrogen atom)	112.5
C-H	[CH]=Cc1ccc2ccc(C(F)(F)F)nc2c1 + [H] (hydrogen atom)	110.8
C-C	C=Cc1ccc2cc[c]nc2c1 + F[C](F)F	102.8
C-H	C=[C]c1ccc2ccc(C(F)(F)F)nc2c1 + [H] (hydrogen atom)	102.6